## Tautomeric equilibria, calculated (gas phase, 298.15 K, ±2 kJ/mol)

tautomer A: tautomer B; ΔH (A to B) (kJ/mol); ΔG (A to B) (kJ/mol); B at equilibrium (%)
- CC(=O)Nc1ncccc1C(C)=O: C=C(O)C1=CCC=NC1=NC(C)=O; 175.7; 173.1; <1
- CC(=O)Nc1ncccc1C(C)=O: CC(=O)c1cccnc1N=C(C)O; 23.6; 22.7; <1
- CC(=O)Nc1ncccc1C(C)=O: CC(=O)N=C1N=CC=CC1C(C)=O; 151.2; 145.0; <1
- CC(=O)Nc1ncccc1C(C)=O: C=C(O)N=c1[nH]cccc1C(C)=O; 135.7; 135.1; <1